## Reaction thermochemistry (calculated, isolated molecules, 298.15 K, ±0.02 eV)

reaction	type	reaction enthalpy (eV)
N#CC(N)CCN + methane, C ⇌ CCCN + N#CCN	exchange of groups with methane	0.309
N#CC(N)CCN + water, O ⇌ NCCC(N)C(N)=O	addition of water to the C≡N bond	-0.881
N#CC(N)CCN + chlorine, ClCl ⇌ N#CC(N)(Cl)CCN + hydrogen chloride, Cl	chlorination of a saturated carbon	-1.253
N#CC(N)CCN + chlorine, ClCl ⇌ N#CC(N)CC(N)Cl + hydrogen chloride, Cl	chlorination of a saturated carbon	-1.473
N#CC(O)CC1CC1 + hydrogen, [H][H] ⇌ CCCCC(O)C#N	opening of the three-membered ring with hydrogen	-1.534
N#CC(O)CC1CC1 + chlorine, ClCl ⇌ N#CC(O)(Cl)CC1CC1 + hydrogen chloride, Cl	chlorination of a saturated carbon	-1.263
N#CC(O)CC1CC1 + water, O ⇌ NC(=O)C(O)CC1CC1	addition of water to the C≡N bond	-0.950
N#CC(O)CC1CC1 ⇌ N#CC=CC1CC1 + water, O	loss of water	0.262
N#CC(O)CC1CO1 + methane, C ⇌ hydrogen cyanide, C#N + CC(O)CC1CO1	exchange of groups with methane	0.201
N#CC(O)CC1CO1 + chlorine, ClCl ⇌ N#CC(O)CC1(Cl)CO1 + hydrogen chloride, Cl	chlorination of a saturated carbon	-1.288
N#CC(O)CC1CO1 + water, O ⇌ NC(=O)C(O)CC1CO1	addition of water to the C≡N bond	-1.020
N#CC(O)CC1CO1 ⇌ N#CC=CC1CO1 + water, O	loss of water	0.314